# Deprotonation enthalpies, calculated (isolated molecules, 298.15 K, ±0.4 kcal/mol)

## CNc1cc(F)ns1

ion formed	atom	deprotonation enthalpy (kcal/mol)
C[N-]c1cc(F)ns1	N	344.3

## CNc1cc[nH]c1

ion formed	atom	deprotonation enthalpy (kcal/mol)
CNc1cc[n-]c1	N	360.4
C[N-]c1cc[nH]c1	N	378.6